**Conformers, calculated (isolated molecules, atoms numbered as in the SMILES, hydrogens last, from a machine-learned potential, ±0.4 kJ/mol)**

**CC(=O)O[C@@H]1C[C@@H]([N+](=O)[O-])CCC1=O**

conformer: shape | energy above the lowest (kJ/mol)
- 1: C1-C2-O4-C5 -172°; C2-O4-C5-C6 -165°; C6-C7-N8-O9 179° | 0.0
- 2: C1-C2-O4-C5 173°; C2-O4-C5-C6 74°; C6-C7-N8-O9 -166° | 3.4
- 3: C1-C2-O4-C5 -179°; C2-O4-C5-C6 -83°; C6-C7-N8-O9 59° | 7.5
- 4: C1-C2-O4-C5 179°; C2-O4-C5-C6 -179°; C6-C7-N8-O9 54° | 10.1
- 5: C1-C2-O4-C5 -173°; C2-O4-C5-C6 -164°; C6-C7-N8-O9 40° | 13.7

**CC(=O)O[C@@H]1C[C@H]([N+](=O)[O-])CCC1=O**

- 1: C1-C2-O4-C5 -172°; C2-O4-C5-C6 -166°; C6-C7-N8-O9 -61° | 0.0
- 2: C1-C2-O4-C5 -180°; C2-O4-C5-C6 -86°; C6-C7-N8-O9 123° | 6.7
- 3: C1-C2-O4-C5 172°; C2-O4-C5-C6 73°; C6-C7-N8-O9 109° | 9.4
- 4: C1-C2-O4-C5 -171°; C2-O4-C5-C6 -161°; C6-C7-N8-O9 108° | 14.0
- 5: C1-C2-O4-C5 176°; C2-O4-C5-C6 73°; C6-C7-N8-O9 88° | 16.9

**CP(C)/C=C/[C@@H](O)C(C)(C)C**

- 1: C1-P2-C4-C5 134°; C4-C5-C6-O7 124°; C5-C6-O7-H21 -52°; C5-C6-C8-C9 -179° | 0.0
- 2: C1-P2-C4-C5 -129°; C4-C5-C6-O7 0°; C5-C6-O7-H21 58°; C5-C6-C8-C9 55° | 3.7
- 3: C1-P2-C4-C5 133°; C4-C5-C6-O7 121°; C5-C6-O7-H21 51°; C5-C6-C8-C9 58° | 6.0
- 4: C1-P2-C4-C5 -132°; C4-C5-C6-O7 118°; C5-C6-O7-H21 50°; C5-C6-C8-C9 58° | 6.1
- 5: C1-P2-C4-C5 49°; C4-C5-C6-O7 123°; C5-C6-O7-H21 -53°; C5-C6-C8-C9 60° | 11.1

**CP(C)/C=C\[C@@H](O)C(C)(C)C**

- 1: C1-P2-C4-C5 116°; C4-C5-C6-O7 129°; C5-C6-O7-H21 -59°; C5-C6-C8-C9 -59° | 0.0
- 2: C1-P2-C4-C5 170°; C4-C5-C6-O7 3°; C5-C6-O7-H21 -51°; C5-C6-C8-C9 175° | 3.9
- 3: C1-P2-C4-C5 122°; C4-C5-C6-O7 133°; C5-C6-O7-H21 -168°; C5-C6-C8-C9 -177° | 3.9

**C=C/C=C(/C(=O)CC(=O)O)c1ccc(C#N)cc1**

- 1: C1-C2-C3-C4 -179°; C3-C4-C5-O6 10°; C4-C5-C7-C8 68°; C5-C7-C8-O9 5°; C7-C8-O10-H25 -179° | 0.0
- 2: C1-C2-C3-C4 177°; C3-C4-C5-O6 -179°; C4-C5-C7-C8 -179°; C5-C7-C8-O9 96°; C7-C8-O10-H25 177° | 2.8
- 3: C1-C2-C3-C4 178°; C3-C4-C5-O6 -8°; C4-C5-C7-C8 -53°; C5-C7-C8-O9 142°; C7-C8-O10-H25 -178° | 3.7
- 4: C1-C2-C3-C4 180°; C3-C4-C5-O6 -4°; C4-C5-C7-C8 -178°; C5-C7-C8-O9 -96°; C7-C8-O10-H25 -177° | 4.6

**CC(=O)OCC(=O)CN(C)C**

- 1: C1-C2-O4-C5 -174°; C2-O4-C5-C6 73°; O4-C5-C6-O7 5°; C5-C6-C8-N9 40°; C6-C8-N9-C10 69° | 0.0
- 2: C1-C2-O4-C5 173°; C2-O4-C5-C6 -70°; O4-C5-C6-O7 -10°; C5-C6-C8-N9 41°; C6-C8-N9-C10 73° | 2.2
- 3: C1-C2-O4-C5 174°; C2-O4-C5-C6 -86°; O4-C5-C6-O7 173°; C5-C6-C8-N9 67°; C6-C8-N9-C10 -172° | 7.5
- 4: C1-C2-O4-C5 -175°; C2-O4-C5-C6 68°; O4-C5-C6-O7 17°; C5-C6-C8-N9 -170°; C6-C8-N9-C10 166° | 11.2
- 5: C1-C2-O4-C5 -178°; C2-O4-C5-C6 -68°; O4-C5-C6-O7 158°; C5-C6-C8-N9 -61°; C6-C8-N9-C10 -76° | 11.6